## Computed reaction energies (gas phase, 298.15 K, ±3 kJ/mol)

{"reaction": "C=CC(SC=CC(=O)O)c1ccccc1 + chlorine, ClCl ⇌ C=CC(SC=CC(=O)O)c1ccc(Cl)cc1 + hydrogen chloride, Cl", "delta_h_kj_per_mol": -121.9, "gibbs_energy_of_reaction_kj_per_mol": -117.8}
{"reaction": "C=CC(SC=CC(=O)O)c1ccccc1 + methane, C ⇌ C=CCSC=CC(=O)O + toluene, Cc1ccccc1", "delta_h_kj_per_mol": 14.8, "gibbs_energy_of_reaction_kj_per_mol": 0.1}
{"reaction": "C=CC(SC=CC(=O)O)c1ccccc1 + methane, C ⇌ C=CSC(C=C)c1ccccc1 + acetic acid, CC(=O)O", "delta_h_kj_per_mol": 27.1, "gibbs_energy_of_reaction_kj_per_mol": 13.4}
{"reaction": "C=CC(SC=CC(=O)O)c1ccccc1 + hydrogen bromide, Br ⇌ O=C(O)C=CSC(CCBr)c1ccccc1", "delta_h_kj_per_mol": -71.0, "gibbs_energy_of_reaction_kj_per_mol": -25.3}
{"reaction": "C=CC(SC=CC(=O)O)c1ccccc1 + methanol, CO ⇌ C=CC(SC=CC(=O)OC)c1ccccc1 + water, O", "delta_h_kj_per_mol": -20.4, "gibbs_energy_of_reaction_kj_per_mol": -15.1}
{"reaction": "C=CC(SC=CC(=O)O)c1ccccc1 + hydrogen chloride, Cl ⇌ C=CC(SCC(Cl)C(=O)O)c1ccccc1", "delta_h_kj_per_mol": -34.1, "gibbs_energy_of_reaction_kj_per_mol": 14.6}
{"reaction": "C=CC(SC=CC(=O)O)c1ccccc1 + water, O ⇌ C=CC(SC(O)CC(=O)O)c1ccccc1", "delta_h_kj_per_mol": -41.6, "gibbs_energy_of_reaction_kj_per_mol": 8.0}
{"reaction": "C=CC(SC=CC(=O)O)c1ccccc1 + bromine, BrBr ⇌ O=C(O)C=CSC(c1ccccc1)C(Br)CBr", "delta_h_kj_per_mol": -112.0, "gibbs_energy_of_reaction_kj_per_mol": -60.6}
{"reaction": "C#CC1CCC(=O)C(Br)C1 + chlorine, ClCl ⇌ C#CC1CC(Br)C(=O)CC1Cl + hydrogen chloride, Cl", "delta_h_kj_per_mol": -122.1, "gibbs_energy_of_reaction_kj_per_mol": -118.8}
{"reaction": "C#CC1CCC(=O)C(Br)C1 ⇌ C#CC1C=CC(=O)CC1 + hydrogen bromide, Br", "delta_h_kj_per_mol": 56.7, "gibbs_energy_of_reaction_kj_per_mol": 10.8}
{"reaction": "C#CC1CCC(=O)C(Br)C1 + ammonia, N ⇌ C#CC1CCC(=O)C(N)C1 + hydrogen bromide, Br", "delta_h_kj_per_mol": 8.5, "gibbs_energy_of_reaction_kj_per_mol": 10.0}
{"reaction": "C#CC1CCC(=O)C(Br)C1 + hydrogen, [H][H] ⇌ C#CC1CCC(O)C(Br)C1", "delta_h_kj_per_mol": -80.8, "gibbs_energy_of_reaction_kj_per_mol": -42.2}
{"reaction": "C#CC1CCC(=O)C(Br)C1 + methanol, CO ⇌ C#CC1CCC(O)(OC)C(Br)C1", "delta_h_kj_per_mol": -52.8, "gibbs_energy_of_reaction_kj_per_mol": 3.4}
{"reaction": "C#CC1CCC(=O)C(Br)C1 + methylamine, CN ⇌ C#CC1CCC(=NC)C(Br)C1 + water, O", "delta_h_kj_per_mol": -6.7, "gibbs_energy_of_reaction_kj_per_mol": -1.1}
{"reaction": "C#CC1CCC(=O)C(Br)C1 + water, O ⇌ C#CC1CCC(O)(O)C(Br)C1", "delta_h_kj_per_mol": -38.5, "gibbs_energy_of_reaction_kj_per_mol": 11.9}
{"reaction": "C#CC1CCC(=O)C(Br)C1 + chlorine, ClCl ⇌ C#CC1CCC(=O)C(Cl)(Br)C1 + hydrogen chloride, Cl", "delta_h_kj_per_mol": -104.8, "gibbs_energy_of_reaction_kj_per_mol": -101.3}
{"reaction": "C=CC(F)OC(=O)CC1CO1 + methane, C ⇌ C=CC(F)OC=O + ethyloxirane, CCC1CO1", "delta_h_kj_per_mol": 37.4, "gibbs_energy_of_reaction_kj_per_mol": 28.7}
{"reaction": "C=CC(F)OC(=O)CC1CO1 + hydrogen, [H][H] ⇌ CCC(F)OC(=O)CC1CO1", "delta_h_kj_per_mol": -138.8, "gibbs_energy_of_reaction_kj_per_mol": -101.9}
{"reaction": "C=CC(F)OC(=O)CC1CO1 + hydrogen chloride, Cl ⇌ O=C(CC1CO1)OC(F)CCCl", "delta_h_kj_per_mol": -69.8, "gibbs_energy_of_reaction_kj_per_mol": -23.4}
{"reaction": "C=CC(F)OC(=O)CC1CO1 + bromine, BrBr ⇌ O=C(CC1CO1)OC(F)C(Br)CBr", "delta_h_kj_per_mol": -113.7, "gibbs_energy_of_reaction_kj_per_mol": -61.9}
{"reaction": "C=CC(F)OC(=O)CC1CO1 + methane, C ⇌ ethylene, C=C + CC(F)OC(=O)CC1CO1", "delta_h_kj_per_mol": 8.1, "gibbs_energy_of_reaction_kj_per_mol": 4.7}
{"reaction": "C=CC(F)OC(=O)CC1CO1 + hydrogen bromide, Br ⇌ CC(Br)C(F)OC(=O)CC1CO1", "delta_h_kj_per_mol": -81.5, "gibbs_energy_of_reaction_kj_per_mol": -34.5}
{"reaction": "C=CC(F)OC(=O)CC1CO1 + chlorine, ClCl ⇌ C=CC(F)(Cl)OC(=O)CC1CO1 + hydrogen chloride, Cl", "delta_h_kj_per_mol": -108.3, "gibbs_energy_of_reaction_kj_per_mol": -103.1}
{"reaction": "C=CC(F)OC(=O)CC1CO1 + water, O ⇌ O=C(CC1CO1)OC(F)CCO", "delta_h_kj_per_mol": -50.1, "gibbs_energy_of_reaction_kj_per_mol": 1.5}
{"reaction": "COC(=S)CC#N + methane, C ⇌ CCC#N + COC=S", "delta_h_kj_per_mol": 16.8, "gibbs_energy_of_reaction_kj_per_mol": 9.2}
{"reaction": "COC(=S)CC#N + chlorine, ClCl ⇌ COC(=S)C(Cl)C#N + hydrogen chloride, Cl", "delta_h_kj_per_mol": -87.1, "gibbs_energy_of_reaction_kj_per_mol": -84.8}
{"reaction": "COC(=S)CC#N + methane, C ⇌ acetonitrile, CC#N + COC(C)=S", "delta_h_kj_per_mol": -11.8, "gibbs_energy_of_reaction_kj_per_mol": -17.6}
{"reaction": "COC(=S)CC#N + water, O ⇌ COC(=S)CC(N)=O", "delta_h_kj_per_mol": -85.2, "gibbs_energy_of_reaction_kj_per_mol": -36.7}
{"reaction": "COC(=S)CC#N + chlorine, ClCl ⇌ N#CCC(=S)OCCl + hydrogen chloride, Cl", "delta_h_kj_per_mol": -111.8, "gibbs_energy_of_reaction_kj_per_mol": -109.3}
{"reaction": "CC(=O)OC=CO[Si](C)(C)C + bromine, BrBr ⇌ CC(=O)OC(Br)C(Br)O[Si](C)(C)C", "delta_h_kj_per_mol": -121.3, "gibbs_energy_of_reaction_kj_per_mol": -71.1}
{"reaction": "CC(=O)OC=CO[Si](C)(C)C + hydrogen chloride, Cl ⇌ CC(=O)OC(Cl)CO[Si](C)(C)C", "delta_h_kj_per_mol": -58.4, "gibbs_energy_of_reaction_kj_per_mol": -11.4}
{"reaction": "CC(=O)OC=CO[Si](C)(C)C + hydrogen chloride, Cl ⇌ CC(=O)OCC(Cl)O[Si](C)(C)C", "delta_h_kj_per_mol": -73.0, "gibbs_energy_of_reaction_kj_per_mol": -26.7}
{"reaction": "CC(=O)OC=CO[Si](C)(C)C + methane, C ⇌ ethane, CC + C[Si](C)(C)OC=COC=O", "delta_h_kj_per_mol": 45.1, "gibbs_energy_of_reaction_kj_per_mol": 41.3}
{"reaction": "CC(=O)OC=CO[Si](C)(C)C + 1,3-butadiene, C=CC=C ⇌ CC(=O)OC1CC=CCC1O[Si](C)(C)C", "delta_h_kj_per_mol": -182.7, "gibbs_energy_of_reaction_kj_per_mol": -118.2}
{"reaction": "CC(=O)OC=CO[Si](C)(C)C + hydrogen bromide, Br ⇌ CC(=O)OCC(Br)O[Si](C)(C)C", "delta_h_kj_per_mol": -79.9, "gibbs_energy_of_reaction_kj_per_mol": -33.0}
{"reaction": "CC(=O)OC=CO[Si](C)(C)C + chlorine, ClCl ⇌ CC(=O)OC=CO[Si](C)(C)CCl + hydrogen chloride, Cl", "delta_h_kj_per_mol": -108.0, "gibbs_energy_of_reaction_kj_per_mol": -103.9}
{"reaction": "CC(=O)OC=CO[Si](C)(C)C + water, O ⇌ acetic acid, CC(=O)O + C[Si](C)(C)OC=CO", "delta_h_kj_per_mol": -5.5, "gibbs_energy_of_reaction_kj_per_mol": -13.4}